**Enthalpies of isomers (computed, gas phase, 298.15 K)**

**C11H14S (±0.2 kcal/mol)**

| isomer | ΔH relative to the lowest isomer listed (kcal/mol) |
| --- | --- |
| C#C[C@@H](C=C)S/C=C/C1CCC1 | 0.0 |
| C#C[C@@H](C=C)S/C=C\C1CCC1 | 0.0 |

**C20H27NOS (±0.3 kcal/mol)**

| isomer | ΔH relative to the lowest isomer listed (kcal/mol) |
| --- | --- |
| C[C@@H]([C@@H]1C[C@]2(CC(=O)c3ccccc3)CCC[C@H]12)[C@@H]1CNCS1 | 1.7 |
| C[C@@H]([C@@H]1C[C@@]2(CC(=O)c3ccccc3)CCC[C@H]12)[C@@H]1CNCS1 | 28.9 |
| C[C@@H]([C@@H]1C[C@@]2(CC(=O)c3ccccc3)CCC[C@@H]12)[C@@H]1CNCS1 | 0.0 |
| C[C@@H]([C@@H]1C[C@]2(CC(=O)c3ccccc3)CCC[C@H]12)[C@H]1CNCS1 | 2.3 |

**C3H7NO3S (±0.4 kcal/mol)**

| isomer | ΔH relative to the lowest isomer listed (kcal/mol) |
| --- | --- |
| O=C(O)[C@@H](S)NCO | 5.0 |
| N[C@@H](O)C(=O)OCS | 6.6 |
| O=NOC[C@@H](O)CS | 72.0 |
| CS(=O)(=O)CC(N)=O | 0.0 |
| CS(=O)(=O)CC(=N)O | 12.7 |

**C11H12FNO (±0.6 kcal/mol)**

| isomer | ΔH relative to the lowest isomer listed (kcal/mol) |
| --- | --- |
| N#Cc1ccc([C@@H](F)CCCO)cc1 | 5.7 |
| C=CCNC(=O)Cc1ccc(F)cc1 | 3.7 |
| CC(=O)Nc1ccc(C2CC2)c(F)c1 | 6.5 |
| N[C@@H]1CC[C@@H](c2ccc(F)cc2)C1=O | 0.0 |

**C13H15BN2O3 (±0.3 kcal/mol)**

| isomer | ΔH relative to the lowest isomer listed (kcal/mol) |
| --- | --- |
| N#CN1C[C@@H](/C=C/c2ccccc2)C[C@]1(O)B(O)O | 0.9 |
| N#CN1C[C@@H](/C=C/c2ccccc2)C[C@@]1(O)B(O)O | 0.0 |
| N#CN1C[C@@H](/C=C\c2ccccc2)C[C@]1(O)B(O)O | 3.1 |
| N#CN1C[C@@H](/C=C\c2ccccc2)C[C@@]1(O)B(O)O | 0.6 |

**C13H16O3 (±0.3 kcal/mol)**

| isomer | ΔH relative to the lowest isomer listed (kcal/mol) |
| --- | --- |
| COCC(=O)/C=C\[C@@H](O)c1ccc(C)cc1 | 0.5 |
| COCC(=O)/C=C/[C@@H](O)c1ccc(C)cc1 | 0.0 |

**C12H24 (±0.2 kcal/mol)**

| isomer | ΔH relative to the lowest isomer listed (kcal/mol) |
| --- | --- |
| CC[C@@H]1CCC[C@@H](C(C)(C)C)C1 | 1.7 |
| CC[C@@H]1CCC[C@H](C(C)(C)C)C1 | 0.0 |

**C6H10OS (±0.18 kcal/mol)**

| isomer | ΔH relative to the lowest isomer listed (kcal/mol) |
| --- | --- |
| CCCC(=O)/C=C/S | 2.0 |
| CCCC(=O)/C=C\S | 0.0 |